# Acidities (calculated, gas phase, 298.15 K, from a machine-learned potential, ±2 kJ/mol)

## NNc1c[nH]nn1

| ion formed | atom | deprotonation enthalpy (kJ/mol) |
| --- | --- | --- |
| NNc1c[n-]nn1 | N | 1418.9 |
| N[N-]c1c[nH]nn1 | N | 1538.3 |
| [NH-]Nc1c[nH]nn1 | N | 1594.9 |

## CCc1ccc(S)nn1

| ion formed | atom | deprotonation enthalpy (kJ/mol) |
| --- | --- | --- |
| CCc1ccc([S-])nn1 | S | 1404.3 |

## OC(CCl)Cc1ccccc1

| ion formed | atom | deprotonation enthalpy (kJ/mol) |
| --- | --- | --- |
| [O-]C(CCl)Cc1ccccc1 | O | 1506.3 |

## NC(=O)COC(=O)C(O)C(F)(F)F

| ion formed | atom | deprotonation enthalpy (kJ/mol) |
| --- | --- | --- |
| NC(=O)COC(=O)C([O-])C(F)(F)F | O | 1399.7 |
| NC(=O)COC(=O)[C-](O)C(F)(F)F | C | 1439.2 |
| [NH-]C(=O)COC(=O)C(O)C(F)(F)F | N | 1440.8 |
| NC(=O)[CH-]OC(=O)C(O)C(F)(F)F | C | 1502.7 |

## CC(=O)NC1CC(=O)N(C#N)C1

| ion formed | atom | deprotonation enthalpy (kJ/mol) |
| --- | --- | --- |
| CC(=O)[N-]C1CC(=O)N(C#N)C1 | N | 1417.2 |
| CC(=O)NC1[CH-]C(=O)N(C#N)C1 | C | 1437.6 |
| [CH2-]C(=O)NC1CC(=O)N(C#N)C1 | C | 1504.4 |

## CSCC(=O)C=CCBr

| ion formed | atom | deprotonation enthalpy (kJ/mol) |
| --- | --- | --- |
| CS[CH-]C(=O)C=CCBr | C | 1449.8 |

## CS(=O)PCF

| ion formed | atom | deprotonation enthalpy (kJ/mol) |
| --- | --- | --- |
| [CH2-]S(=O)PCF | C | 1529.0 |

## SCC(CCCl)C1CC1

| ion formed | atom | deprotonation enthalpy (kJ/mol) |
| --- | --- | --- |
| [S-]CC(CCCl)C1CC1 | S | 1452.7 |

## NC(=O)c1nccc(O)n1

| ion formed | atom | deprotonation enthalpy (kJ/mol) |
| --- | --- | --- |
| [NH-]C(=O)c1nccc(O)n1 | N | 1510.0 |